Electron affinities of radicals, computed (gas phase, 298.15 K, machine-learned potential, ±0.5 kcal/mol)

radical: anion; electron affinity (kcal/mol)
CC(=O)CC1CN1[O]: CC(=O)CC1CN1[O-]; 38.0
CC(=O)[CH]N1CC1c1ccncc1: CC(=O)[CH-]N1CC1c1ccncc1; 42.0
[CH2]C(=O)CN1CC1: [CH2-]C(=O)CN1CC1; 43.1
[CH2]C(=O)N1CC1C(C)(C)C: [CH2-]C(=O)N1CC1C(C)(C)C; 43.7
CC(=O)[CH]C1CN1[Si](C)(C)C: CC(=O)[CH-]C1CN1[Si](C)(C)C; 44.3
[CH2]C(=O)CC1CN1[Si](C)(C)C: [CH2-]C(=O)CC1CN1[Si](C)(C)C; 46.5
CC(=O)[CH]C1CN1O: CC(=O)[CH-]C1CN1O; 50.1
[CH2]C(=O)CN1CC1c1ccncc1: [CH2-]C(=O)CN1CC1c1ccncc1; 50.7
[CH2]C(=O)C1CN1Br: [CH2-]C(=O)C1CN1Br; 53.1
[CH2]C(=O)CC1CN1O: [CH2-]C(=O)CC1CN1O; 56.8